**Conformers (computed, gas phase, atoms numbered as in the SMILES, hydrogens last, from a machine-learned potential, ±0.4 kJ/mol)**

NS(=O)(=O)[C@H]1CC[C@H]2CC[C@H]3NCO[C@@H]3NC[C@@H]21:

conformer: shape, ΔE (kJ/mol)
1: H19-N1-S2-O3 4°; N1-S2-C5-C6 177°, 0.0
2: H19-N1-S2-O3 -131°; N1-S2-C5-C6 63°, 0.1
3: H19-N1-S2-O3 -131°; N1-S2-C5-C6 65°, 0.8
4: H19-N1-S2-O3 -128°; N1-S2-C5-C6 -57°, 1.9
5: H19-N1-S2-O3 -1°; N1-S2-C5-C6 66°, 4.3

NS(=O)(=O)[C@H]1CC[C@H]2CC[C@@H]3NCO[C@@H]3NC[C@@H]21:

1: H19-N1-S2-O3 -121°; N1-S2-C5-C6 180°, 0.0
2: H19-N1-S2-O3 -128°; N1-S2-C5-C6 61°, 2.7
3: H19-N1-S2-O3 -131°; N1-S2-C5-C6 -60°, 2.8
4: H19-N1-S2-O3 -128°; N1-S2-C5-C6 -179°, 14.5
5: H19-N1-S2-O3 -131°; N1-S2-C5-C6 65°, 14.6

NS(=O)(=O)[C@H]1CC[C@@H]2CC[C@H]3NCO[C@H]3NC[C@H]21:

1: H19-N1-S2-O3 -129°; N1-S2-C5-C6 180°, 0.0
2: H19-N1-S2-O3 -1°; N1-S2-C5-C6 57°, 2.7
3: H19-N1-S2-O3 -7°; N1-S2-C5-C6 -71°, 8.8
4: H19-N1-S2-O3 -96°; N1-S2-C5-C6 -60°; hydrogen bond N1-H···N16 2.24 Å, 9.3
5: H19-N1-S2-O3 130°; N1-S2-C5-C6 -179°, 12.2

CCO[C@H]1C[C@]2(OC)[C@H](S)CO[C@H]12:

1: C1-C2-O3-C4 177°; C2-O3-C4-C5 -179°; C5-C6-O7-C8 -70°; C6-C9-S10-H26 176°, 0.0
2: C1-C2-O3-C4 180°; C2-O3-C4-C5 -179°; C5-C6-O7-C8 47°; C6-C9-S10-H26 67°, 0.5
3: C1-C2-O3-C4 -180°; C2-O3-C4-C5 76°; C5-C6-O7-C8 49°; C6-C9-S10-H26 67°, 2.3
4: C1-C2-O3-C4 177°; C2-O3-C4-C5 -179°; C5-C6-O7-C8 164°; C6-C9-S10-H26 55°, 3.1
5: C1-C2-O3-C4 179°; C2-O3-C4-C5 -179°; C5-C6-O7-C8 46°; C6-C9-S10-H26 166°, 4.3

CCO[C@H]1C[C@]2(OC)[C@H]1OC[C@H]2S:

1: C1-C2-O3-C4 177°; C2-O3-C4-C5 -178°; C5-C6-O7-C8 70°; C11-C12-S13-H29 63°, 0.0
2: C1-C2-O3-C4 177°; C2-O3-C4-C5 179°; C5-C6-O7-C8 -60°; C11-C12-S13-H29 73°, 5.1
3: C1-C2-O3-C4 -82°; C2-O3-C4-C5 -177°; C5-C6-O7-C8 70°; C11-C12-S13-H29 61°, 5.8
4: C1-C2-O3-C4 179°; C2-O3-C4-C5 -176°; C5-C6-O7-C8 -61°; C11-C12-S13-H29 164°, 7.1

CCO[C@H]1C[C@@]2(OC)[C@H](S)CO[C@H]12:

1: C1-C2-O3-C4 178°; C2-O3-C4-C5 -173°; C5-C6-O7-C8 60°; C6-C9-S10-H26 -59°, 0.0
2: C1-C2-O3-C4 72°; C2-O3-C4-C5 175°; C5-C6-O7-C8 60°; C6-C9-S10-H26 -59°, 1.7
3: C1-C2-O3-C4 -77°; C2-O3-C4-C5 -174°; C5-C6-O7-C8 60°; C6-C9-S10-H26 -58°, 4.8
4: C1-C2-O3-C4 179°; C2-O3-C4-C5 -173°; C5-C6-O7-C8 63°; C6-C9-S10-H26 176°, 6.5